Computed bond dissociation enthalpies (gas phase, 298.15 K, ±2 kJ/mol)

O=CC(O)C(O)C=O

bond	radicals formed	bond dissociation enthalpy (kJ/mol)
O-H	[O]C(C=O)C(O)C=O + [H]	462
C-H	O=[C]C(O)C(O)C=O + [H]	385
C-O	O=C[CH]C(O)C=O + [OH]	370
C-H	O=C[C](O)C(O)C=O + [H]	337
C-C	[CH]=O + O=CC(O)[CH]O	332
C-C	O=C[CH]O + O=C[CH]O	216

O=CC(O)C(O)CC(=O)O

bond	radicals formed	bond dissociation enthalpy (kJ/mol)
O-H	[O]C(=O)CC(O)C(O)C=O + [H]	468
C-O	O=[C]CC(O)C(O)C=O + [OH]	464
O-H	[O]C(CC(=O)O)C(O)C=O + [H]	462
O-H	[O]C(C=O)C(O)CC(=O)O + [H]	460
C-O	O=CC(O)[CH]CC(=O)O + [OH]	413
C-H	O=CC(O)C(O)[CH]C(=O)O + [H]	404
C-C	[CH2]C(O)C(O)C=O + O=[C]O	397
C-H	O=CC(O)[C](O)CC(=O)O + [H]	397
C-H	O=[C]C(O)C(O)CC(=O)O + [H]	385
C-O	O=C[CH]C(O)CC(=O)O + [OH]	374
C-C	O=CC(O)[CH]O + [CH2]C(=O)O	353
C-H	O=C[C](O)C(O)CC(=O)O + [H]	337
C-C	[CH]=O + O=C(O)CC(O)[CH]O	336
C-C	O=C[CH]O + O=C(O)C[CH]O	287